Calculated forces (±0.00018 hartree/bohr), one bond to hydrogen stretched or pressed. Atoms in the order of the SMILES, hydrogens last

molecule                            bond     relaxed length (bohr)  length (bohr)  force on H, away from its neighbour (hartree/bohr)  energy above the relaxed shape (hartree)
C(=C\[C@@H]1C[C@@H]1C1CCC1)/C1CCC1  C5–H19   2.048                  1.801          0.1275                                              0.0138
CC(=O)N[C@@](N)(O)Cc1ccc(C)cc1      C11–H26  2.047                  2.251          -0.0535                                             0.0061
Nc1cccnc1OC(F)(F)F                  C4–H16   2.038                  2.649          -0.0938                                             0.0384
COC(=O)CNC(=O)[C@@H](N)SC           C12–H23  2.052                  1.804          0.1275                                              0.0139
OB(O)C/C=C/[C@@H]1CO1               C4–H13   2.061                  2.473          -0.0762                                             0.0193
C#CCC(=C)CO/C=C/P(C)C               C5–H17   2.041                  2.247          -0.0552                                             0.0063